Calculated geometry (isolated molecules, Å, at the energy minimum)

20
C6H11FOS
O 2.704 1.024 -1.097
S -2.767 -0.952 1.670
F -0.007 1.652 -0.960
C 1.939 0.901 0.082
H -1.395 -2.146 -0.915
C 0.266 -0.697 -1.027
H -1.879 -0.459 -1.115
C -1.148 -1.122 -0.646
H 0.985 -1.456 -0.712
C -0.375 0.419 1.048
H -1.057 1.267 1.089
H 2.298 1.715 -1.626
H -3.298 0.070 0.987
H -0.601 -1.711 1.340
C -1.150 -0.896 0.865
H 0.213 0.424 1.966
C 0.495 0.567 -0.206
H 1.978 1.817 0.680
H 0.417 -0.510 -2.087
H 2.383 0.094 0.663

Structure: OC[C@@]1(F)CC[C@H](S)C1

26
C10H14O2
C -0.529 0.726 0.410
H 3.325 -0.469 -2.214
H 2.479 -2.669 0.659
C 1.892 0.433 -0.098
H 0.846 -1.349 -0.668
C 2.844 -1.993 -0.111
C -5.085 1.303 1.342
H 2.876 0.890 -0.063
H -5.295 0.917 0.347
C 0.857 1.152 0.369
H 1.058 2.145 0.754
H 3.755 -1.507 0.240
C 2.504 -1.169 -2.060
C -1.487 1.526 0.883
O -2.792 1.079 0.908
H 1.852 -1.150 -2.930
H -5.834 2.029 1.634
H 4.012 -2.848 -1.855
H -5.092 0.461 2.031
H 2.309 -3.327 -1.761
C 1.854 -0.936 -0.670
O -3.491 3.067 1.724
C 3.019 -2.530 -1.547
H -1.334 2.525 1.262
H -0.805 -0.256 0.052
C -3.735 1.949 1.362

Structure: CC(=O)O/C=C/C=C\C1CCC1

26
C10H14O2
H 3.736 -0.666 -0.576
O -4.510 -1.463 2.179
H -0.496 0.421 0.348
H 1.869 1.434 -3.000
H -5.200 0.883 2.952
H 1.507 1.426 -0.535
H 3.714 0.793 0.435
C -2.195 -1.642 0.870
H -0.694 -2.655 -0.112
H 2.482 -0.230 -2.913
C -3.874 -0.463 1.993
C 3.789 1.135 -1.813
C -0.160 -0.544 -0.011
H -4.334 1.562 1.551
H 3.835 2.209 -1.637
O -2.679 -0.437 1.341
C -1.019 -1.685 0.237
H -3.477 1.327 3.067
C -4.254 0.918 2.424
H 1.340 -1.613 -1.010
C 2.417 0.723 -2.386
C 1.924 0.498 -0.931
C 3.416 0.375 -0.524
C 1.013 -0.638 -0.655
H 4.681 0.825 -2.351
H -2.830 -2.493 1.053

Structure: CC(=O)O/C=C\C=C\C1CCC1

30
C12H16S2
H 0.535 -0.026 -0.520
C -1.659 -2.661 -0.027
H 2.249 -0.086 -0.087
H 0.001 0.623 1.847
S -0.739 -2.179 1.479
H 3.033 0.585 2.210
C -1.593 -1.629 -1.107
S 1.161 -1.941 0.804
C -0.751 -1.812 -2.201
H -2.680 -2.802 0.333
C 1.830 2.375 2.603
C -2.323 -0.443 -1.003
C 2.039 0.844 2.579
C 1.253 2.274 1.174
H 2.702 3.005 2.754
H -2.778 1.457 -1.884
H 0.031 -0.974 -4.015
H -0.179 -2.726 -2.283
C 1.232 -0.192 0.301
H 0.399 2.896 0.913
C -0.630 -0.822 -3.173
H -1.261 1.127 -3.813
H -2.971 -0.290 -0.150
C -1.354 0.358 -3.059
H 1.840 0.280 3.487
H -1.274 -3.618 -0.370
C -2.207 0.544 -1.973
H 2.034 2.407 0.424
C 1.002 0.770 1.438
H 1.060 2.655 3.320

Structure: c1ccc(CSSCC2CCC2)cc1

27
C9H17N
H 0.556 -1.792 -0.520
H 2.263 -0.840 2.854
N -1.724 -0.739 -1.391
H -1.765 -0.258 0.680
C -1.325 -0.994 -0.010
H 2.758 1.002 0.969
H -2.587 -1.226 -1.580
H 0.834 2.368 -0.468
H -1.721 -1.969 0.281
H 1.254 1.159 1.870
C 0.143 1.522 -0.435
C 0.563 -1.458 1.604
C -1.914 0.672 -1.700
H -2.572 1.160 -0.963
H -2.411 0.733 -2.669
C 0.183 -1.039 0.176
C 1.808 0.512 1.183
H -0.130 -1.002 2.317
C -0.610 1.449 -1.761
H -0.849 2.463 -2.090
H 2.691 -1.457 1.258
C 0.966 0.286 -0.086
H 1.644 0.109 -0.924
H -0.560 1.741 0.376
H 0.035 1.006 -2.525
H 0.516 -2.538 1.745
C 1.954 -0.869 1.810

Structure: C1CNC[C@@H]2CCC[C@@H]2C1

27
C9H17N
C -1.143 0.447 1.888
C -0.274 -0.811 -0.054
C -0.321 0.592 0.584
H -1.408 -2.616 0.466
H -0.611 0.844 2.753
H -1.165 -0.147 -1.872
N 1.985 0.918 -0.266
H 0.702 1.886 -1.675
H 0.643 -1.312 0.272
C 0.964 -0.202 -2.216
C 1.477 1.109 -1.623
H 0.928 2.277 1.004
H -0.486 -1.760 -1.973
H 2.306 1.456 -2.240
C 1.055 1.199 0.823
H -2.080 0.999 1.808
H 0.789 -0.063 -3.286
C -1.435 -1.055 2.019
H -0.869 1.244 -0.102
H 1.479 0.768 1.734
C -1.467 -1.532 0.572
H 2.825 1.459 -0.133
C -0.305 -0.758 -1.575
H -2.391 -1.199 0.089
H 1.770 -0.931 -2.112
H -0.616 -1.552 2.543
H -2.352 -1.260 2.570

Structure: C1CNC[C@@H]2CCC[C@H]2C1